Computed positions (Å), a relaxed molecule. Atoms in the order of the SMILES, hydrogens last

20
C7H12O
C -1.054 2.372 1.908
C -0.342 1.311 2.278
C 0.249 0.312 1.343
O -0.026 0.667 0.008
C 0.474 -0.275 -0.933
C 0.372 0.386 -2.292
C -0.310 -1.552 -0.880
C 0.224 -2.746 -0.632
H -1.245 2.575 0.865
H -1.457 3.052 2.645
H -0.158 1.118 3.329
H 1.336 0.257 1.498
H -0.151 -0.684 1.568
H 1.525 -0.493 -0.701
H 0.941 1.314 -2.302
H -0.669 0.615 -2.515
H 0.755 -0.279 -3.064
H -1.375 -1.453 -1.064
H 1.284 -2.852 -0.439
H -0.375 -3.645 -0.621

SMILES: C=CCO[C@H](C)C=C